Computed tautomers (isolated molecules, 298.15 K, ±2 kJ/mol):

tautomer A	tautomer B	ΔH (A to B) (kJ/mol)	ΔG (A to B) (kJ/mol)
C=C(O)NN1CCN(C#N)CC1	CC(=O)NN1CCN(C#N)CC1	-89.3	-93.1
CC(O)=NN1CCN(C#N)CC1	CC(=O)NN1CCN(C#N)CC1	-15.6	-18.6